**Electron affinities of radicals, computed (gas phase, 298.15 K, ±0.4 kcal/mol)**

radical: anion | electron affinity (kcal/mol)
[S]c1nn[nH]n1: [S-]c1nn[nH]n1 | 65.8
[S]c1ncc2ccccc2n1: [S-]c1ncc2ccccc2n1 | 66.0
SC1=N[N]N=N1: Sc1nn[n-]n1 | 89.4